# Enthalpies of isomers, calculated (gas phase, 298.15 K, from a machine-learned potential, ±0.01 eV)

## C11H8ClF3O2

isomer                              enthalpy above the lowest of these (eV)
O=C(/C=C(\O)c1ccc(Cl)cc1)CC(F)(F)F  0.000
O=C(/C=C(/O)c1ccc(Cl)cc1)CC(F)(F)F  0.571

## C9H18N2

isomer                     enthalpy above the lowest of these (eV)
C1C[C@@H]2CCNC[C@H]2CCN1   0.000
C1C[C@@H]2CCNC[C@@H]2CCN1  0.131